**Computed bonds broken and formed (gas phase, 298.15 K, bond dissociation enthalpies in kcal/mol, ±0.5 kcal/mol)**

CC(=O)ON=CC(F)F + Cl → CC(=O)ON=CC(F)(F)Cl + [H][H]
Broken: C-H in CC(=O)ON=CC(F)F 91.6, Cl-H in Cl 103.0
Formed: C-Cl in CC(=O)ON=CC(F)(F)Cl 72.7, H-H in [H][H] 104.1
ΔH = 194.6 - 176.8 = 17.8 kcal/mol

N#CCCCCCC#N + S → N#CCCCCS + CC#N
Broken: C-C in N#CCCCCCC#N 83.1, S-H in S 90.9
Formed: C-S in N#CCCCCS 74.6, C-H in CC#N 96.3
ΔH = 174.0 - 170.9 = 3.1 kcal/mol

CCc1cscn1 + BrBr → CCBr + Brc1cscn1
Broken: C-C in CCc1cscn1 105.9, Br-Br in BrBr 46.0
Formed: C-Br in CCBr 70.9, C-Br in Brc1cscn1 81.9
ΔH = 151.9 - 152.8 = -0.9 kcal/mol

CC(C)C1CCN(C)C1 + N → CN + CCC1CCN(C)C1
Broken: C-C in CC(C)C1CCN(C)C1 88.5, N-H in N 107.2
Formed: C-N in CN 84.2, C-H in CCC1CCN(C)C1 98.8
ΔH = 195.7 - 183.0 = 12.7 kcal/mol